Conformers (computed, isolated molecules, atoms numbered as in the SMILES, hydrogens last, from a machine-learned potential, ±0.4 kJ/mol)

CNc1ccc(C)c(COCCCc2ccnnc2)c1

conformer: shape, ΔE (kJ/mol)
- 1: C1-N2-C3-C4 -15°; C6-C8-C9-O10 -162°; C8-C9-O10-C11 72°; C9-O10-C11-C12 163°; O10-C11-C12-C13 55°; hydrogen bond N2-H···N18 2.28 Å, 0.0
- 2: C1-N2-C3-C4 13°; C6-C8-C9-O10 -89°; C8-C9-O10-C11 -178°; C9-O10-C11-C12 167°; O10-C11-C12-C13 -78°; hydrogen bond N2-H···N17 2.29 Å, 0.7
- 3: C1-N2-C3-C4 -18°; C6-C8-C9-O10 -108°; C8-C9-O10-C11 71°; C9-O10-C11-C12 -177°; O10-C11-C12-C13 62°, 3.9
- 4: C1-N2-C3-C4 166°; C6-C8-C9-O10 -74°; C8-C9-O10-C11 -164°; C9-O10-C11-C12 172°; O10-C11-C12-C13 -50°, 4.0
- 5: C1-N2-C3-C4 164°; C6-C8-C9-O10 -140°; C8-C9-O10-C11 168°; C9-O10-C11-C12 -162°; O10-C11-C12-C13 51°, 12.2

C#C[C@H](N)C(=O)NCC=O

- 1: C2-C3-N4-H13 75°; C2-C3-C5-O6 -41°; C3-C5-N7-C8 176°; C5-N7-C8-C9 -176°; N7-C8-C9-O10 0°, 0.0
- 2: C2-C3-N4-H13 156°; C2-C3-C5-O6 -79°; C3-C5-N7-C8 -180°; C5-N7-C8-C9 -167°; N7-C8-C9-O10 -1°, 0.9
- 3: C2-C3-N4-H13 77°; C2-C3-C5-O6 -43°; C3-C5-N7-C8 168°; C5-N7-C8-C9 -93°; N7-C8-C9-O10 -2°, 3.7
- 4: C2-C3-N4-H13 156°; C2-C3-C5-O6 -80°; C3-C5-N7-C8 -176°; C5-N7-C8-C9 79°; N7-C8-C9-O10 156°, 6.3
- 5: C2-C3-N4-H13 78°; C2-C3-C5-O6 -40°; C3-C5-N7-C8 177°; C5-N7-C8-C9 84°; N7-C8-C9-O10 154°, 6.4

18
C#C[C@H](N)C(=O)NCC=O conformer 1, 0.0 kJ/mol
C 2.430 -1.430 -2.531
C 1.426 -0.940 -2.081
C 0.240 -0.258 -1.553
N 0.326 1.201 -1.588
C -0.084 -0.775 -0.142
O -0.009 -1.956 0.141
N -0.494 0.175 0.720
C -0.918 -0.179 2.040
C -1.425 1.028 2.772
O -1.465 2.134 2.290
H 3.309 -1.882 -2.918
H -0.623 -0.551 -2.155
H 0.201 1.526 -2.537
H 1.254 1.492 -1.306
H -0.587 1.128 0.403
H -0.104 -0.622 2.622
H -1.710 -0.935 2.020
H -1.767 0.843 3.803

18
C#C[C@H](N)C(=O)NCC=O conformer 2, 0.9 kJ/mol
C 2.426 1.889 -1.659
C 1.312 1.445 -1.559
C -0.052 0.933 -1.420
N -0.830 1.832 -0.565
C 0.015 -0.485 -0.830
O 0.282 -1.447 -1.527
N -0.230 -0.553 0.491
C -0.201 -1.808 1.178
C -0.797 -1.677 2.548
O -1.224 -0.641 2.996
H 3.413 2.270 -1.754
H -0.470 0.805 -2.421
H -1.817 1.735 -0.761
H -0.573 2.791 -0.746
H -0.502 0.286 0.982
H 0.818 -2.196 1.285
H -0.751 -2.571 0.621
H -0.818 -2.606 3.141

18
C#C[C@H](N)C(=O)NCC=O conformer 3, 3.7 kJ/mol
C -1.425 -2.911 -1.900
C -0.672 -2.063 -1.493
C 0.285 -1.100 -0.941
N 1.228 -1.684 0.014
C -0.460 0.106 -0.345
O -1.396 0.621 -0.923
N 0.037 0.533 0.840
C -0.386 1.792 1.375
C 0.523 2.939 0.999
O 1.529 2.817 0.350
H -2.100 -3.641 -2.269
H 0.866 -0.675 -1.762
H 1.940 -2.199 -0.486
H 0.744 -2.356 0.596
H 0.921 0.130 1.109
H -0.453 1.754 2.465
H -1.385 2.010 0.993
H 0.203 3.926 1.378

18
C#C[C@H](N)C(=O)NCC=O conformer 4, 6.3 kJ/mol
C 2.206 -2.270 0.324
C 1.391 -1.554 0.846
C 0.371 -0.706 1.463
N -0.894 -1.443 1.548
C 0.222 0.566 0.612
O 1.007 1.490 0.710
N -0.821 0.547 -0.242
C -1.030 1.629 -1.170
C -0.119 1.530 -2.378
O -0.377 2.045 -3.436
H 2.935 -2.892 -0.134
H 0.746 -0.363 2.430
H -1.469 -1.061 2.286
H -0.713 -2.411 1.771
H -1.394 -0.281 -0.241
H -0.805 2.572 -0.668
H -2.065 1.649 -1.504
H 0.809 0.954 -2.219

O=C(CCC(=O)[N+](=O)[O-])Oc1ccccc1

- 1: O1-C2-C3-C4 -5°; C2-C3-C4-C5 -66°; C3-C4-C5-O6 -13°; C4-C5-N7-O8 -171°; O1-C2-O10-C11 2°, 0.0
- 2: O1-C2-C3-C4 -6°; C2-C3-C4-C5 -67°; C3-C4-C5-O6 -12°; C4-C5-N7-O8 -172°; O1-C2-O10-C11 0°, 1.0
- 3: O1-C2-C3-C4 158°; C2-C3-C4-C5 -59°; C3-C4-C5-O6 -3°; C4-C5-N7-O8 -178°; O1-C2-O10-C11 -4°, 5.4
- 4: O1-C2-C3-C4 -1°; C2-C3-C4-C5 -179°; C3-C4-C5-O6 0°; C4-C5-N7-O8 1°; O1-C2-O10-C11 0°, 5.9
- 5: O1-C2-C3-C4 1°; C2-C3-C4-C5 179°; C3-C4-C5-O6 -102°; C4-C5-N7-O8 180°; O1-C2-O10-C11 1°, 8.8

C=C(C)COC(=S)C[C@H]1CO1

- 1: C1-C2-C4-O5 -122°; C2-C4-O5-C6 -179°; C4-O5-C6-S7 0°; O5-C6-C8-C9 71°; C6-C8-C9-C10 92°, 0.0
- 2: C1-C2-C4-O5 -124°; C2-C4-O5-C6 -176°; C4-O5-C6-S7 -1°; O5-C6-C8-C9 -86°; C6-C8-C9-C10 90°, 0.2
- 3: C1-C2-C4-O5 -121°; C2-C4-O5-C6 -173°; C4-O5-C6-S7 -1°; O5-C6-C8-C9 -76°; C6-C8-C9-C10 92°, 0.4
- 4: C1-C2-C4-O5 -6°; C2-C4-O5-C6 -87°; C4-O5-C6-S7 -2°; O5-C6-C8-C9 -83°; C6-C8-C9-C10 90°, 1.8
- 5: C1-C2-C4-O5 -121°; C2-C4-O5-C6 -178°; C4-O5-C6-S7 0°; O5-C6-C8-C9 -53°; C6-C8-C9-C10 -144°, 1.9

C#COB(O)OC(=O)n1nnc(Cl)c1N(C)C=C

- 1: C2-O3-B4-O5 6°; O3-B4-O5-H20 -8°; O3-B4-O6-C7 24°; B4-O6-C7-O8 -132°; O6-C7-N9-N10 -174°, 0.0
- 2: C2-O3-B4-O5 179°; O3-B4-O5-H20 -1°; O3-B4-O6-C7 -166°; B4-O6-C7-O8 42°; O6-C7-N9-N10 -154°, 5.6
- 3: C2-O3-B4-O5 -168°; O3-B4-O5-H20 4°; O3-B4-O6-C7 37°; B4-O6-C7-O8 36°; O6-C7-N9-N10 -163°, 8.2
- 4: C2-O3-B4-O5 171°; O3-B4-O5-H20 -2°; O3-B4-O6-C7 -53°; B4-O6-C7-O8 -25°; O6-C7-N9-N10 -18°, 12.1

FC[C@H](Br)Cc1ccncc1

- 1: F1-C2-C3-Br4 -178°; C2-C3-C5-C6 55°; C3-C5-C6-C7 -87°, 0.0
- 2: F1-C2-C3-Br4 -175°; C2-C3-C5-C6 -171°; C3-C5-C6-C7 -100°, 0.8
- 3: F1-C2-C3-Br4 70°; C2-C3-C5-C6 -63°; C3-C5-C6-C7 -80°, 3.2
- 4: F1-C2-C3-Br4 -64°; C2-C3-C5-C6 -65°; C3-C5-C6-C7 -68°, 7.5
- 5: F1-C2-C3-Br4 -63°; C2-C3-C5-C6 -173°; C3-C5-C6-C7 -102°, 8.4